## Isomers (calculated, gas phase, 298.15 K, ±1.2 kJ/mol)

### C4H6O2S

| isomer | relative enthalpy (kJ/mol) |
| --- | --- |
| O=C(O)CCC=S | 0 |
| CC(=O)OC(C)=S | 8 |
| CC(=O)CC(O)=S | 9 |
| CC(=O)OCC=S | 38 |
| COC(=O)C(C)=S | 46 |
| O=C(S)/C=C/CO | 58 |

### C8H10N2OS

| isomer | relative enthalpy (kJ/mol) |
| --- | --- |
| CC(=O)N/C=N/Cc1cccs1 | 0 |
| CC(=O)N/C=N\Cc1cccs1 | 9 |